## Tautomers (calculated, gas phase, 298.15 K, ±0.5 kcal/mol)

tautomer A,tautomer B,ΔH (A to B) (kcal/mol),ΔG (A to B) (kcal/mol)
CC1CC(=C(O)O)CC=C1O,CC1CC(C(=O)O)CCC1=O,-35.0,-34.5
CC1=C(O)CCC(C(=O)O)C1,CC1CC(C(=O)O)CCC1=O,-8.8,-8.3
CC1=C(O)CCC(=C(O)O)C1,CC1CC(C(=O)O)CCC1=O,-34.6,-33.5
CC1CC(=C(O)O)CCC1=O,CC1CC(C(=O)O)CCC1=O,-25.0,-24.4
C=C(O)C(C)CCN(C)C,CC(=O)C(C)CCN(C)C,-10.4,-11.5
CC(O)=C(C)CCN(C)C,CC(=O)C(C)CCN(C)C,-13.2,-12.8